Isomers of C16H32BrN2OPSi, computed (isolated molecules, 298.15 K, from a machine-learned potential, ±0.3 kcal/mol)

isomer	relative enthalpy (kcal/mol)
CP(C)[C@@H]1CCC[C@@H]([Si](C)(C)C)[C@H]1/N=C/O[C@@H]1CC[C@H](Br)N1	0.0
CP(C)[C@@H]1CCC[C@@H]([Si](C)(C)C)[C@H]1/N=C/O[C@H]1CC[C@@H](Br)N1	1.8
CP(C)[C@@H]1CCC[C@@H]([Si](C)(C)C)[C@@H]1/N=C\O[C@@H]1CC[C@@H](Br)N1	4.9
CP(C)[C@@H]1CCC[C@@H]([Si](C)(C)C)[C@H]1/N=C\O[C@@H]1CC[C@@H](Br)N1	6.2